Calculated tautomers (isolated molecules, 298.15 K, ±0.5 kcal/mol)

tautomer A: tautomer B | ΔH (A to B) (kcal/mol) | ΔG (A to B) (kcal/mol) | B at equilibrium (%)
- FC(F)c1nnn[nH]1: FC(F)c1nn[nH]n1 | -1.0 | -0.9 | 81
- C=C(O)Nc1coc(C(C)=O)n1: CC(=O)Nc1coc(C(C)=O)n1 | -25.6 | -26.0 | >99
- C=C(O)Nc1coc(C(=C)O)n1: CC(=O)Nc1coc(C(C)=O)n1 | -32.9 | -34.2 | >99
- C=C(O)c1nc(NC(C)=O)co1: CC(=O)Nc1coc(C(C)=O)n1 | -7.3 | -8.2 | >99
- C=C(O)c1nc(N=C(C)O)co1: CC(=O)Nc1coc(C(C)=O)n1 | -15.6 | -17.2 | >99
- [O-][N+](O)=C1CCCC1C1CC1: O=[N+]([O-])C1CCCC1C1CC1 | -10.6 | -10.5 | >99